## Isomers of C6H8FNO2, computed (gas phase, 298.15 K, from a machine-learned potential, ±0.8 kJ/mol)

isomer: relative enthalpy (kJ/mol)
CC(=O)C/C=N/C(=O)CF: 0
CC(=O)C/C=N\C(=O)CF: 1